**Geometry and vibrations, computed (gas phase, Å, at the energy minimum)**

**CCOc1cccnc1O, C7H9NO2**

Harmonic vibrations (cm^-1): 66, 117, 150, 177, 252, 315, 320, 348, 453, 532, 541, 561, 590, 606, 773, 793, 796, 840, 876, 918, 946, 971, 1080, 1093, 1123, 1152, 1190, 1194, 1257, 1312, 1312, 1336, 1394, 1405, 1435, 1493, 1494, 1510, 1523, 1532, 1637, 1659, 3011, 3054, 3054, 3135, 3143, 3193, 3212, 3225, 3786
Zero-point energy: 97.0 kcal/mol
Entropy at 298.15 K (vibrations below 60 cm^-1 counted as 60): 391.6 J/(mol K)
Rotational constants (GHz): 2.650, 0.928, 0.693

19
CCOc1cccnc1O C7H9NO2
C 2.8732 1.3328 -0.6677
C 1.4184 0.9856 -0.8539
O 1.0322 0.1710 0.2455
C -0.2527 -0.2488 0.2644
C -1.2192 0.0296 -0.6815
C -2.5099 -0.4885 -0.5078
C -2.7741 -1.2586 0.6007
N -1.8400 -1.5362 1.5303
C -0.6336 -1.0500 1.3636
O 0.3049 -1.3246 2.2902
H 3.0174 1.8799 0.2612
H 3.4778 0.4294 -0.6358
H 3.2140 1.9532 -1.4950
H 0.7976 1.8856 -0.8758
H 1.2606 0.4375 -1.7871
H -0.9905 0.6367 -1.5433
H -3.2835 -0.2860 -1.2329
H -3.7544 -1.6781 0.7754
H -0.1383 -1.8707 2.9495

**CC(=O)CCC(=C=O)[Si](C)(C)C, C9H16O2Si**

Harmonic vibrations (cm^-1): 16, 38, 53, 85, 109, 112, 132, 140, 158, 171, 176, 192, 205, 226, 252, 260, 306, 356, 446, 471, 512, 574, 602, 644, 678, 686, 699, 706, 768, 772, 774, 839, 866, 871, 874, 938, 981, 1001, 1065, 1121, 1194, 1216, 1259, 1283, 1286, 1296, 1347, 1363, 1386, 1409, 1454, 1455, 1462, 1465, 1467, 1472, 1475, 1483, 1486, 1491, 1772, 2146, 3016, 3026, 3027, 3029, 3041, 3057, 3073, 3102, 3107, 3109, 3110, 3112, 3114, 3126, 3134, 3161
Zero-point energy: 144.2 kcal/mol
Entropy at 298.15 K (vibrations below 60 cm^-1 counted as 60): 538.8 J/(mol K)
Rotational constants (GHz): 1.003, 0.602, 0.476

28
CC(=O)CCC(=C=O)[Si](C)(C)C C9H16O2Si
C -2.1497 -1.4880 -2.3970
C -0.7728 -1.2700 -1.8318
O -0.0610 -0.3648 -2.2118
C -0.3140 -2.2451 -0.7710
C 0.8520 -1.7325 0.0641
C 0.4574 -0.6461 1.0593
C 0.0915 -0.9931 2.2699
O -0.2316 -1.2582 3.3587
Si 0.5569 1.2067 0.7906
C 2.0477 1.5487 -0.2717
C -0.9801 1.9001 -0.0111
C 0.7450 1.9954 2.4743
H -2.2878 -0.8892 -3.2919
H -2.8836 -1.1918 -1.6454
H -2.3168 -2.5428 -2.6133
H -0.0263 -3.1574 -1.3058
H -1.1615 -2.5171 -0.1384
H 1.2995 -2.5726 0.5954
H 1.6146 -1.3336 -0.6032
H 2.9592 1.1578 0.1819
H 2.1721 2.6251 -0.4031
H 1.9264 1.1004 -1.2576
H -1.8704 1.6494 0.5679
H -1.1060 1.5264 -1.0257
H -0.9124 2.9890 -0.0600
H 1.6577 1.6627 2.9695
H -0.0954 1.7590 3.1293
H 0.7895 3.0815 2.3779

**uracil, O=c1cc[nH]c(=O)[nH]1, C4H4N2O2**

Harmonic vibrations (cm^-1): 144, 161, 389, 390, 519, 542, 550, 561, 681, 730, 768, 773, 817, 973, 974, 999, 1089, 1209, 1248, 1396, 1419, 1432, 1510, 1683, 1778, 1810, 3224, 3262, 3610, 3662
Zero-point energy: 54.8 kcal/mol
Entropy at 298.15 K (vibrations below 60 cm^-1 counted as 60): 331.3 J/(mol K)
Rotational constants (GHz): 3.914, 2.036, 1.339

12
O=c1cc[nH]c(=O)[nH]1 C4H4N2O2
O -1.6083 2.1015 -0.0128
C -0.8496 1.1580 0.0377
C 0.1525 0.9238 1.0671
C 0.9306 -0.1685 0.9984
N 0.8113 -1.0817 -0.0190
C -0.1059 -0.9636 -1.0438
O -0.2064 -1.7774 -1.9329
N -0.8855 0.1676 -0.9496
H 0.2449 1.6406 1.8638
H 1.6893 -0.3912 1.7325
H 1.3959 -1.8969 -0.0600
H -1.5687 0.2878 -1.6816

**C1CCSCSC1, C5H10S2**

Harmonic vibrations (cm^-1): 96, 163, 241, 254, 284, 347, 399, 457, 649, 676, 694, 773, 788, 837, 868, 875, 952, 1020, 1051, 1112, 1144, 1178, 1204, 1231, 1264, 1276, 1324, 1338, 1376, 1396, 1443, 1463, 1470, 1488, 1494, 3022, 3034, 3040, 3054, 3055, 3070, 3080, 3101, 3106, 3124
Zero-point energy: 90.5 kcal/mol
Entropy at 298.15 K (vibrations below 60 cm^-1 counted as 60): 359.3 J/(mol K)
Rotational constants (GHz): 2.317, 1.804, 1.146

17
C1CCSCSC1 C5H10S2
C -1.2225 -0.5845 0.5483
C 0.0884 -1.3136 0.2588
C 0.6488 -1.0533 -1.1429
S 1.9776 0.1606 -1.2751
C 1.2906 1.5702 -0.3694
S -0.4634 1.9059 -0.5792
C -1.1185 0.9144 0.7863
H -1.6747 -1.0216 1.4429
H -1.9163 -0.7666 -0.2753
H 0.8388 -1.0720 1.0150
H -0.1051 -2.3838 0.3506
H -0.1528 -0.7643 -1.8218
H 1.1096 -1.9556 -1.5447
H 1.8340 2.4405 -0.7315
H 1.4848 1.4699 0.6977
H -0.5093 1.1278 1.6667
H -2.1102 1.3261 0.9735

**N#Cc1ccc(-c2ccc(Cl)cc2)[nH]1, C11H7ClN2**

Harmonic vibrations (cm^-1): 41, 60, 78, 130, 165, 204, 264, 285, 353, 413, 422, 476, 497, 511, 520, 562, 601, 638, 646, 685, 727, 749, 798, 838, 847, 881, 946, 964, 982, 1003, 1033, 1063, 1088, 1124, 1126, 1200, 1243, 1266, 1300, 1325, 1336, 1403, 1443, 1473, 1501, 1546, 1605, 1623, 1654, 2274, 3180, 3194, 3214, 3215, 3257, 3272, 3665
Zero-point energy: 95.7 kcal/mol
Entropy at 298.15 K (vibrations below 60 cm^-1 counted as 60): 449.9 J/(mol K)
Rotational constants (GHz): 2.344, 0.237, 0.218

21
N#Cc1ccc(-c2ccc(Cl)cc2)[nH]1 C11H7ClN2
N -4.9250 -0.8849 -1.8386
C -3.8454 -0.4734 -1.7403
C -2.5249 0.0185 -1.6017
C -1.8033 0.8879 -2.3934
C -0.5297 1.0240 -1.8024
C -0.5029 0.2387 -0.6630
C 0.5559 0.0229 0.3189
C 0.2609 -0.2999 1.6460
C 1.2735 -0.5088 2.5726
C 2.5961 -0.3823 2.1715
Cl 3.8630 -0.6402 3.3189
C 2.9159 -0.0525 0.8602
C 1.8961 0.1434 -0.0590
N -1.7258 -0.3593 -0.5507
H -2.1705 1.3682 -3.2826
H 0.2729 1.6527 -2.1453
H -0.7678 -0.3619 1.9760
H 1.0429 -0.7538 3.5985
H 3.9508 0.0360 0.5659
H 2.1423 0.3744 -1.0858
H -1.9751 -1.0497 0.1345

**C=CCOC/C=C\Cc1ccccc1, C13H16O**

Harmonic vibrations (cm^-1): 13, 40, 46, 70, 107, 116, 172, 210, 232, 286, 331, 365, 403, 413, 449, 464, 508, 536, 625, 630, 658, 709, 730, 746, 829, 863, 910, 919, 948, 951, 960, 977, 990, 991, 1006, 1016, 1018, 1024, 1036, 1051, 1099, 1105, 1142, 1172, 1186, 1201, 1214, 1236, 1272, 1293, 1300, 1314, 1327, 1340, 1364, 1374, 1390, 1444, 1462, 1474, 1487, 1499, 1507, 1532, 1631, 1653, 1690, 1711, 3018, 3031, 3047, 3079, 3091, 3099, 3136, 3136, 3158, 3162, 3168, 3176, 3187, 3194, 3207, 3231
Zero-point energy: 161.4 kcal/mol
Entropy at 298.15 K (vibrations below 60 cm^-1 counted as 60): 488.8 J/(mol K)
Rotational constants (GHz): 1.148, 0.410, 0.359

30
C=CCOC/C=C\Cc1ccccc1 C13H16O
C -1.1090 -1.5126 -1.6743
C -1.8718 -0.5426 -2.1772
C -1.4717 0.9003 -2.2104
O -2.4513 1.7432 -1.6213
C -2.5150 1.6120 -0.2062
C -1.3534 2.2828 0.4614
C -0.4235 1.7065 1.2288
C -0.3274 0.2577 1.5960
C 1.0001 -0.3750 1.2394
C 1.8290 0.1529 0.2514
C 3.0215 -0.4802 -0.0905
C 3.4005 -1.6524 0.5507
C 2.5806 -2.1875 1.5401
C 1.3943 -1.5511 1.8805
H -0.1393 -1.2979 -1.2417
H -1.4266 -2.5455 -1.6928
H -2.8430 -0.7739 -2.6004
H -0.4997 1.0307 -1.7234
H -1.3868 1.2450 -3.2405
H -2.5940 0.5600 0.0744
H -3.4413 2.1071 0.0824
H -1.2786 3.3485 0.2762
H 0.3582 2.3395 1.6367
H -1.1234 -0.3141 1.1168
H -0.4765 0.1504 2.6736
H 1.5419 1.0644 -0.2562
H 3.6519 -0.0555 -0.8593
H 4.3258 -2.1439 0.2860
H 2.8667 -3.0984 2.0472
H 0.7615 -1.9705 2.6527